Deprotonation enthalpies of Cc1cccc(S(=O)(=O)NCC(C)(C)C)c1, calculated (gas phase, 298.15 K, machine-learned potential, ±3 kJ/mol)

ion formed	atom	deprotonation enthalpy (kJ/mol)
Cc1cccc(S(=O)(=O)[N-]CC(C)(C)C)c1	N	1431.6